Bond dissociation enthalpy by substituent (calculated, gas phase, 298.15 K, from a machine-learned potential, ±2 kJ/mol)

substituent: molecule | product | bond dissociation enthalpy (kJ/mol)
- methoxy: COCCCCCC(C)=O | COCCCC[CH]C(C)=O + [H] | 380
- acetyl: CC(=O)CCCCCC(C)=O | CC(=O)[CH]CCCCC(C)=O + [H] | 383
- ethyl: CCCCCCCC(C)=O | CCCCCC[CH]C(C)=O + [H] | 383
- isopropyl: CC(=O)CCCCCC(C)C | CC(=O)[CH]CCCCC(C)C + [H] | 383
- carbamoyl: CC(=O)CCCCCC(N)=O | CC(=O)[CH]CCCCC(N)=O + [H] | 384
- methyl: CCCCCCC(C)=O | CCCCC[CH]C(C)=O + [H] | 384
- cyclopropyl: CC(=O)CCCCCC1CC1 | CC(=O)[CH]CCCCC1CC1 + [H] | 384
- amino: CC(=O)CCCCCN | CC(=O)[CH]CCCCN + [H] | 384
- H: CCCCCC(C)=O | CCCC[CH]C(C)=O + [H] | 384
- vinyl: C=CCCCCCC(C)=O | C=CCCCC[CH]C(C)=O + [H] | 384
- hydroxy: CC(=O)CCCCCO | CC(=O)[CH]CCCCO + [H] | 384
- methylsulfonyl: CC(=O)CCCCCS(C)(=O)=O | CC(=O)[CH]CCCCS(C)(=O)=O + [H] | 384
- methoxycarbonyl: COC(=O)CCCCCC(C)=O | COC(=O)CCCC[CH]C(C)=O + [H] | 385
- mercapto: CC(=O)CCCCCS | CC(=O)[CH]CCCCS + [H] | 385
- fluoro: CC(=O)CCCCCF | CC(=O)[CH]CCCCF + [H] | 385
- phenyl: CC(=O)CCCCCc1ccccc1 | CC(=O)[CH]CCCCc1ccccc1 + [H] | 385
- dimethylamino: CC(=O)CCCCCN(C)C | CC(=O)[CH]CCCCN(C)C + [H] | 386
- carboxy: CC(=O)CCCCCC(=O)O | CC(=O)[CH]CCCCC(=O)O + [H] | 386
- bromo: CC(=O)CCCCCBr | CC(=O)[CH]CCCCBr + [H] | 386
- nitro: CC(=O)CCCCC[N+](=O)[O-] | CC(=O)[CH]CCCC[N+](=O)[O-] + [H] | 387

- silyl: NC(O)(C[SiH3])OC(F)(F)F | [NH2] + O[C](C[SiH3])OC(F)(F)F | 379
- H: CC(N)(O)OC(F)(F)F | C[C](O)OC(F)(F)F + [NH2] | 381
- chloromethyl: NC(O)(CCCl)OC(F)(F)F | [NH2] + O[C](CCCl)OC(F)(F)F | 382
- phenyl: NC(O)(Cc1ccccc1)OC(F)(F)F | [NH2] + O[C](Cc1ccccc1)OC(F)(F)F | 390
- hydroxymethyl: NC(O)(CCO)OC(F)(F)F | [NH2] + OCC[C](O)OC(F)(F)F | 395
- formyl: NC(O)(CC=O)OC(F)(F)F | [NH2] + O=CC[C](O)OC(F)(F)F | 396

- 4-methylphenyl: Cc1ccc(CC(F)[SiH3])cc1 | Cc1ccc([CH]C(F)[SiH3])cc1 + [H] | 366
- dimethylamino: CN(C)CC(F)[SiH3] | CN(C)[CH]C(F)[SiH3] + [H] | 375
- dimethylphosphino: CP(C)CC(F)[SiH3] | CP(C)[CH]C(F)[SiH3] + [H] | 393
- cyclopropyl: FC([SiH3])CC1CC1 | FC([SiH3])[CH]C1CC1 + [H] | 400
- tert-butyl: CC(C)(C)CC(F)[SiH3] | CC(C)(C)[CH]C(F)[SiH3] + [H] | 409
- H: CC(F)[SiH3] | [CH2]C(F)[SiH3] + [H] | 420